**Geometry of CC(C)[C@H]1C=CCC[C@@H]1c1ccccc1, C15H20, calculated (gas phase, Å, at the energy minimum)**

35
CC(C)[C@H]1C=CCC[C@@H]1c1ccccc1
H 1.817 0.641 -2.042
C -0.538 -0.678 0.652
H -2.533 -2.677 0.279
H -2.900 -2.228 -1.380
C -0.171 -2.465 -1.141
C -0.660 3.409 -1.015
H -0.086 -3.262 -0.401
H 0.834 -2.113 -1.369
C 1.122 1.418 -1.750
H -0.182 4.331 -2.897
C -1.072 -1.344 -0.632
C -0.427 2.333 -0.168
C 0.893 2.495 -2.603
C 1.329 0.612 1.731
H 1.469 -0.490 -0.084
H 1.411 2.550 -3.550
C 0.468 1.320 -0.523
C 0.000 3.494 -2.237
H 0.826 -2.425 3.342
C 0.732 -1.650 2.591
H -1.357 4.182 -0.723
C -2.496 -1.856 -0.439
H -1.106 -0.562 -1.396
H -0.948 2.281 0.780
H -0.585 -2.897 -2.052
C -0.311 -1.674 1.758
H 2.034 -0.274 3.570
H 2.710 -0.997 2.131
H -1.046 -2.461 1.874
H -3.153 -1.063 -0.079
H 2.160 1.295 1.550
H -1.323 0.016 0.981
C 0.729 0.156 0.399
H 0.572 1.167 2.291
C 1.788 -0.585 2.553

Rotational constants (GHz): 0.887, 0.440, 0.358